Vibrations (computed, isolated molecules, harmonic)

N#C[C@H]1OC[C@@]2(S(N)(=O)=O)CCC[C@H]2S1, C8H12N2O3S2

Harmonic vibrations (cm^-1): 46, 61, 84, 130, 151, 180, 195, 200, 248, 255, 272, 299, 315, 358, 394, 427, 434, 462, 494, 506, 521, 567, 569, 590, 637, 708, 747, 792, 856, 873, 894, 921, 947, 956, 978, 1000, 1031, 1043, 1079, 1091, 1124, 1150, 1172, 1183, 1208, 1224, 1262, 1273, 1292, 1303, 1322, 1341, 1344, 1360, 1364, 1400, 1404, 1490, 1497, 1499, 1512, 1594, 2293, 3028, 3054, 3062, 3065, 3067, 3071, 3118, 3123, 3131, 3146, 3543, 3656
Zero-point energy: 550 kJ/mol
Entropy at 298.15 K (vibrations below 60 cm^-1 counted as 60): 495.3 J/(mol K)
Rotational constants (GHz): 0.959, 0.385, 0.357

N#C[C@H]1OC[C@@]2(S(N)(=O)=O)CCC[C@@H]2S1, C8H12N2O3S2

Harmonic vibrations (cm^-1): 54, 77, 110, 141, 148, 197, 218, 235, 239, 277, 285, 306, 323, 373, 398, 418, 452, 462, 485, 506, 530, 594, 616, 633, 674, 736, 763, 784, 810, 890, 900, 905, 918, 952, 964, 1028, 1033, 1064, 1090, 1114, 1128, 1131, 1178, 1192, 1229, 1236, 1254, 1277, 1286, 1305, 1328, 1339, 1346, 1352, 1374, 1396, 1412, 1491, 1500, 1508, 1519, 1617, 2280, 3001, 3028, 3050, 3081, 3089, 3116, 3123, 3136, 3145, 3150, 3510, 3617
Zero-point energy: 553 kJ/mol
Entropy at 298.15 K (vibrations below 60 cm^-1 counted as 60): 484.6 J/(mol K)
Rotational constants (GHz): 0.811, 0.464, 0.410

N#C[C@H]1OC[C@H]2CNCC[C@@H]2N1CCc1nn[nH]n1, C11H17N7O

Harmonic vibrations (cm^-1): 26, 38, 51, 64, 89, 98, 122, 165, 185, 220, 245, 288, 295, 344, 366, 370, 379, 413, 417, 467, 502, 542, 556, 595, 609, 634, 675, 692, 736, 771, 786, 822, 883, 895, 913, 927, 942, 973, 988, 1005, 1018, 1038, 1050, 1058, 1068, 1089, 1121, 1143, 1148, 1158, 1169, 1173, 1181, 1186, 1207, 1232, 1254, 1257, 1269, 1281, 1287, 1304, 1324, 1342, 1348, 1350, 1359, 1362, 1384, 1390, 1406, 1416, 1425, 1430, 1433, 1480, 1489, 1494, 1504, 1511, 1514, 1518, 1526, 1553, 2267, 2952, 2954, 2969, 2973, 3002, 3039, 3044, 3055, 3076, 3091, 3105, 3112, 3115, 3118, 3130, 3552, 3662
Zero-point energy: 793 kJ/mol
Entropy at 298.15 K (vibrations below 60 cm^-1 counted as 60): 541.5 J/(mol K)
Rotational constants (GHz): 0.581, 0.274, 0.234

N#C[C@H]1OC[C@@H]2CNCC[C@H]2N1CCc1nn[nH]n1, C11H17N7O

Harmonic vibrations (cm^-1): 23, 40, 70, 79, 95, 111, 136, 171, 197, 241, 273, 296, 315, 336, 352, 357, 382, 416, 441, 459, 500, 520, 564, 588, 592, 660, 688, 709, 735, 767, 780, 808, 818, 890, 906, 935, 959, 977, 988, 994, 1007, 1030, 1034, 1053, 1067, 1074, 1104, 1116, 1132, 1138, 1148, 1154, 1185, 1190, 1202, 1212, 1232, 1256, 1262, 1284, 1299, 1304, 1334, 1336, 1357, 1366, 1369, 1372, 1377, 1394, 1395, 1403, 1408, 1414, 1434, 1476, 1483, 1489, 1492, 1499, 1501, 1507, 1515, 1559, 2307, 2972, 2980, 3009, 3011, 3026, 3028, 3039, 3049, 3066, 3080, 3090, 3101, 3111, 3112, 3137, 3512, 3661
Zero-point energy: 792 kJ/mol
Entropy at 298.15 K (vibrations below 60 cm^-1 counted as 60): 534.1 J/(mol K)
Rotational constants (GHz): 0.475, 0.348, 0.220

N#C[C@H]1OC[C@@H]2CNCC[C@@H]2N1CCc1nn[nH]n1, C11H17N7O

Harmonic vibrations (cm^-1): 31, 36, 52, 75, 107, 109, 148, 166, 182, 227, 268, 312, 324, 345, 366, 370, 390, 415, 469, 488, 495, 507, 597, 611, 624, 678, 690, 726, 732, 746, 783, 818, 852, 888, 900, 916, 933, 948, 971, 1006, 1021, 1036, 1040, 1044, 1062, 1078, 1094, 1113, 1143, 1153, 1161, 1165, 1181, 1184, 1192, 1220, 1247, 1258, 1264, 1278, 1297, 1310, 1320, 1340, 1353, 1368, 1377, 1381, 1387, 1390, 1396, 1404, 1417, 1428, 1445, 1480, 1486, 1491, 1501, 1504, 1510, 1512, 1515, 1546, 2267, 2933, 2986, 2989, 3017, 3027, 3048, 3052, 3058, 3073, 3078, 3085, 3097, 3104, 3115, 3132, 3534, 3658
Zero-point energy: 793 kJ/mol
Entropy at 298.15 K (vibrations below 60 cm^-1 counted as 60): 531.8 J/(mol K)
Rotational constants (GHz): 0.506, 0.348, 0.277

N#C[C@H]1OCC[C@H]1[N+](=O)[O-], C5H6N2O3

Harmonic vibrations (cm^-1): 32, 55, 112, 121, 221, 258, 331, 401, 501, 567, 579, 709, 740, 789, 830, 884, 935, 944, 991, 1040, 1099, 1129, 1148, 1232, 1253, 1278, 1304, 1318, 1363, 1370, 1395, 1406, 1508, 1534, 1613, 2289, 3063, 3105, 3120, 3145, 3150, 3164
Zero-point energy: 311 kJ/mol
Entropy at 298.15 K (vibrations below 60 cm^-1 counted as 60): 396.1 J/(mol K)
Rotational constants (GHz): 1.985, 1.282, 1.013